# Enthalpies of isomers (computed, gas phase, 298.15 K)

## C4H9BrO2 (±0.3 kcal/mol)

isomer	enthalpy above the lowest of these (kcal/mol)
CCC(O)(O)CBr	0.0
OCC[C@H](O)CBr	10.2
COCC[C@H](O)Br	17.6
COC(C)(Br)OC	20.0
COC(CBr)OC	27.6

## C13H14O (±0.2 kcal/mol)

isomer	enthalpy above the lowest of these (kcal/mol)
CC#CCO/C=C/Cc1ccccc1	0.0
CC#CCO/C=C\Cc1ccccc1	0.6

## C11H9NO3S (±0.7 kcal/mol)

isomer	enthalpy above the lowest of these (kcal/mol)
O=C(O)N(Oc1ccccc1)c1cccs1	0.0
CSc1ccc(-c2ccc([N+](=O)[O-])cc2)o1	37.7
C=C/C=C(/C(=O)S)c1ccc([N+](=O)[O-])cc1	44.1

## C8H15NO2 (±0.2 kcal/mol)

isomer	enthalpy above the lowest of these (kcal/mol)
C[C@H]1CCCC[C@H]([N+](=O)[O-])C1	0.0
C[C@H]1CCCC[C@@H]([N+](=O)[O-])C1	0.7

## C11H14BrN (±0.2 kcal/mol)

isomer	enthalpy above the lowest of these (kcal/mol)
CN(C)c1cccc(/C=C/CBr)c1	0.0
CN(C)c1cccc(/C=C\CBr)c1	0.4

## C4H8FNOS (±0.4 kcal/mol)

isomer	enthalpy above the lowest of these (kcal/mol)
CSCC(=O)NCF	0.0
NCC(=O)SCCF	10.7
CN(CS)C(=O)CF	12.2
NCCC(=S)OCF	22.3
CSCOC(=N)CF	22.9
C[S@](=O)C(=N)CCF	34.8
C[S@](=O)CC(=N)CF	35.1
ON[C@H]1CS[C@@H](F)C1	43.0
C[S@](=O)[C@H]1N[C@@H]1CF	53.0
C[S@](=O)[C@@H]1C[N@@]1CF	57.6
FN1CCO[C@H](S)C1	63.5
CSC[C@H](CF)N=O	67.1

## C5H10O2S (±0.4 kcal/mol)

isomer	enthalpy above the lowest of these (kcal/mol)
OCC/C=C(\O)CS	0.0
C/C=C/CS(C)(=O)=O	3.0
CSC/C(O)=C/CO	3.1
C/C=C(\O)C[S@](C)=O	9.4

## C5H11NO2Si (±0.19 kcal/mol)

isomer	enthalpy above the lowest of these (kcal/mol)
O=[N+]([O-])[C@H]1CC[C@H]([SiH3])C1	0.0
O=[N+]([O-])[C@H]1CC[C@@H]([SiH3])C1	0.1